Geometry and vibrations (calculated, gas phase, Å, at the energy minimum)

Cc1nnnc(F)c1[N+](=O)[O-], C4H3FN4O2:

14
Cc1nnnc(F)c1[N+](=O)[O-] C4H3FN4O2
C 1.8478 0.1026 0.2494
C -1.8814 0.3329 -0.1741
N 0.2806 -1.7328 -0.3065
N 2.1249 1.3513 0.5418
O -0.3807 -1.9490 -1.3100
N -0.1129 1.8830 0.3948
F 2.8633 -0.7220 0.1693
H -2.4660 1.1757 0.1791
N 1.1323 2.2281 0.6195
H -2.1969 -0.5781 0.3312
C 0.5616 -0.3348 0.0027
H -2.0519 0.1909 -1.2399
O 0.7180 -2.5637 0.4693
C -0.4387 0.6159 0.0734

Vibrational wavenumbers, cm⁻¹: 53, 90, 126, 183, 199, 231, 288, 391, 418, 484, 559, 590, 602, 626, 737, 802, 806, 900, 989, 1011, 1062, 1085, 1122, 1254, 1325, 1394, 1417, 1460, 1476, 1491, 1574, 1598, 1636, 3060, 3132, 3172
Zero-point energy: 223.4 kJ/mol
Entropy at 298.15 K (vibrations below 60 cm^-1 counted as 60): 400.0 J/(mol K)
Rotational constants (GHz): 1.601, 1.229, 0.745

Cc1nnnc(S)c1C(F)F, C5H5F2N3S:

16
Cc1nnnc(S)c1C(F)F C5H5F2N3S
H -2.1004 -1.8331 1.2246
N -1.9755 -0.2946 -0.6682
C 0.2858 0.1791 -0.1176
H -0.3530 -1.9725 1.5424
H -1.2705 -0.6512 2.2493
H 1.1633 2.2570 -2.9034
C 1.4807 0.0542 0.7808
N -0.7466 1.0418 -2.0858
C -0.9288 -0.4395 0.1598
F 1.1459 0.3658 2.0574
F 1.9334 -1.2260 0.7871
S 1.7776 1.7419 -1.8319
C -1.1757 -1.2836 1.3678
H 2.3058 0.6998 0.4851
N -1.8701 0.4422 -1.7559
C 0.3281 0.9185 -1.2915

Vibrational wavenumbers, cm⁻¹: 41, 71, 114, 171, 176, 195, 230, 295, 340, 385, 425, 433, 549, 554, 599, 608, 741, 808, 851, 925, 949, 988, 1035, 1063, 1104, 1110, 1168, 1256, 1285, 1371, 1378, 1418, 1430, 1481, 1495, 1573, 1584, 2706, 3063, 3110, 3138, 3170
Zero-point energy: 271.5 kJ/mol
Entropy at 298.15 K (vibrations below 60 cm^-1 counted as 60): 424.6 J/(mol K)
Rotational constants (GHz): 1.169, 0.976, 0.589

Cc1nnnc2cnc(C#Cc3cnco3)c(CCC(F)(F)F)c12, C15H10F3N5O:

34
Cc1nnnc2cnc(C#Cc3cnco3)c(CCC(F)(F)F)c12 C15H10F3N5O
C 0.5987 -0.5221 0.8662
H 4.6496 -1.3583 -0.0928
O -4.7524 1.8613 0.1067
C 2.9239 -1.6271 1.0759
N -4.5934 3.2656 -1.6168
F 1.9792 1.2108 -2.8246
H 1.0526 -1.0215 -1.8384
N 3.6521 -2.5218 1.7099
H -2.4898 2.9208 -1.9788
H 1.9206 0.7500 -0.2602
N 1.9161 -3.1773 3.0738
C -0.6955 -0.5743 1.3784
C -1.7041 0.2777 0.8327
H -0.5440 -2.8783 3.6909
H 3.1635 -0.9104 -0.9474
C 0.4766 -0.1274 -1.6008
H 0.2934 1.3550 -0.0649
C -3.3566 2.6906 -1.3861
C 0.6915 0.8538 -2.7188
C 0.8788 0.4547 -0.2451
N -1.1154 -1.4014 2.3794
F 0.3215 0.3447 -3.8959
H -0.5787 -0.3970 -1.6015
C -3.4529 1.8336 -0.3343
C 1.1078 -2.2730 2.4483
H -6.4027 2.9191 -0.5489
C -5.3559 2.7408 -0.7165
C -2.5286 0.9950 0.3113
C 3.6771 -0.8879 0.0111
H 3.8251 0.1545 0.2917
C 1.5458 -1.4282 1.4205
F -0.0128 1.9810 -2.5335
N 3.1426 -3.2868 2.7158
C -0.2337 -2.2160 2.8929

Vibrational wavenumbers, cm⁻¹: 24, 29, 30, 36, 37, 50, 92, 113, 128, 135, 164, 179, 230, 243, 265, 278, 303, 337, 362, 375, 398, 449, 452, 484, 502, 508, 538, 546, 553, 564, 582, 602, 612, 637, 648, 664, 703, 750, 771, 782, 833, 852, 858, 872, 875, 903, 933, 948, 964, 980, 1006, 1030, 1052, 1054, 1067, 1121, 1138, 1156, 1160, 1192, 1210, 1235, 1255, 1259, 1283, 1292, 1321, 1336, 1341, 1350, 1378, 1393, 1413, 1425, 1431, 1467, 1478, 1486, 1503, 1521, 1529, 1542, 1600, 1612, 1625, 2279, 3054, 3071, 3090, 3125, 3129, 3164, 3180, 3189, 3277, 3287
Zero-point energy: 623.7 kJ/mol
Entropy at 298.15 K (vibrations below 60 cm^-1 counted as 60): 616.5 J/(mol K)
Rotational constants (GHz): 0.348, 0.145, 0.106

Cc1nnncc1C(C)(C)C, C8H13N3:

24
Cc1nnncc1C(C)(C)C C8H13N3
H -1.8344 -0.2624 -1.9419
C -0.5278 1.3918 1.1550
H -2.3284 -1.3250 0.0427
C -2.1533 -0.3359 0.4666
H 0.5078 1.6999 1.2760
C -0.0023 -0.0504 -0.8181
H 2.2085 0.7680 0.7951
H 2.7205 -0.8460 0.3172
H -1.0026 1.4175 2.1364
N 1.0442 -0.0707 -3.3726
H 1.0020 -0.8307 1.7401
H 3.3494 0.5532 -0.5460
H -0.5936 -1.0791 2.4300
H -2.5766 -0.3216 1.4702
H -0.0725 -2.0501 1.0523
H -1.0242 2.1232 0.5175
N 1.8439 0.0412 -2.3323
C 1.3723 0.0502 -1.0737
N -0.2576 -0.1801 -3.2120
C 2.4700 0.1472 -0.0554
C -0.6590 -0.0159 0.5592
C -0.7602 -0.1682 -1.9749
H -2.6945 0.3994 -0.1277
C -0.0318 -1.0551 1.4962

Vibrational wavenumbers, cm⁻¹: 70, 86, 160, 187, 223, 248, 262, 296, 304, 332, 354, 372, 397, 460, 483, 547, 596, 606, 728, 798, 827, 906, 949, 953, 960, 963, 973, 1023, 1048, 1054, 1065, 1093, 1175, 1232, 1246, 1267, 1286, 1332, 1401, 1403, 1408, 1425, 1436, 1481, 1489, 1493, 1494, 1505, 1513, 1519, 1534, 1557, 1594, 3035, 3040, 3044, 3059, 3110, 3112, 3116, 3118, 3132, 3140, 3155, 3173, 3222
Zero-point energy: 535.8 kJ/mol
Entropy at 298.15 K (vibrations below 60 cm^-1 counted as 60): 423.8 J/(mol K)
Rotational constants (GHz): 1.782, 0.944, 0.718

Cc1nnncc1OC(=O)[C@H]1CC[C@H](C)[C@@H]1C(F)(F)F, C12H14F3N3O2:

34
Cc1nnncc1OC(=O)[C@H]1CC[C@H](C)[C@@H]1C(F)(F)F C12H14F3N3O2
O -1.2015 0.3830 -1.5454
H -3.7815 0.1531 -2.0443
H 1.1481 -1.2041 1.0867
F 2.6150 0.2756 -0.4292
O -0.4552 -1.5564 -0.6666
C -0.0052 0.5291 0.4736
N -1.6277 -1.5202 -4.6083
C -1.7583 -0.3095 -2.6020
H 0.3685 1.4379 0.0025
N -3.7018 -0.9345 -3.7939
C -0.3069 1.2335 2.7361
C 1.1030 -0.1398 1.3142
H 0.1495 -0.8101 3.0862
H 2.4974 -0.5523 3.8477
C 0.7029 0.0875 2.7981
H 2.3963 1.1896 3.5968
H 0.8279 -1.8024 -2.9493
C -3.1238 -0.3267 -2.7557
H 1.3772 0.4130 4.8040
H 0.8453 -1.1324 -4.5886
H -1.7675 0.0756 1.6592
C 1.8158 0.2949 3.8139
F 2.5727 1.7207 1.1678
C 2.4434 0.4114 0.8983
C -1.1064 0.9257 1.4778
N -2.9442 -1.5269 -4.6980
C -0.9994 -0.9284 -3.5819
C 0.4902 -0.9768 -3.5747
H -1.7074 1.7544 1.1115
C -0.5356 -0.3635 -0.6093
H 0.2191 2.1849 2.6256
H -0.9236 1.2894 3.6317
H 0.9113 -0.0575 -3.1704
F 3.4626 -0.2177 1.4862

Vibrational wavenumbers, cm⁻¹: 13, 21, 41, 59, 78, 89, 124, 133, 142, 167, 181, 219, 238, 274, 280, 292, 304, 312, 354, 388, 429, 449, 476, 527, 538, 551, 558, 589, 603, 640, 696, 721, 768, 773, 811, 817, 876, 906, 913, 923, 955, 956, 971, 982, 990, 1016, 1020, 1062, 1077, 1103, 1116, 1124, 1148, 1166, 1179, 1201, 1212, 1215, 1237, 1261, 1277, 1302, 1320, 1323, 1332, 1344, 1356, 1389, 1394, 1404, 1423, 1425, 1444, 1486, 1489, 1498, 1510, 1510, 1516, 1586, 1617, 1822, 3030, 3043, 3049, 3050, 3053, 3086, 3100, 3109, 3123, 3125, 3126, 3137, 3162, 3200
Zero-point energy: 684.4 kJ/mol
Entropy at 298.15 K (vibrations below 60 cm^-1 counted as 60): 580.3 J/(mol K)
Rotational constants (GHz): 0.790, 0.179, 0.157

Cc1nnncc1OC(=O)[C@H]1CC[C@@H](C)[C@H]1C(F)(F)F, C12H14F3N3O2:

34
Cc1nnncc1OC(=O)[C@H]1CC[C@@H](C)[C@H]1C(F)(F)F C12H14F3N3O2
O 1.2618 -1.1593 -0.5361
H 0.0048 0.0422 2.1315
C 1.9510 2.1416 -1.0114
H 2.8961 2.6614 -1.1644
C 0.4503 -0.7994 0.2649
C -3.3400 -1.4540 -0.8604
C -2.3243 -2.5393 -0.9805
C 0.6035 0.3250 1.2684
H 2.1280 1.0732 -1.1263
C -0.2384 -3.5599 -0.5687
O -0.7729 -1.3995 0.4158
C -1.0048 1.7698 -0.2023
H 2.3069 0.1693 2.6365
C -1.0746 -2.4797 -0.3866
F -2.1427 1.3329 0.3572
H -3.0114 -0.5687 -1.4029
C 2.0912 0.5359 1.6354
H -4.2790 -1.8040 -1.2770
N -0.6178 -4.6104 -1.3006
H 3.3985 2.2545 1.2621
N -1.8131 -4.6226 -1.8579
F -1.2294 3.0210 -0.6194
H 1.2237 3.5584 0.4235
H 2.1012 2.5598 2.4139
H 1.2671 2.4542 -1.7977
H 0.7490 -3.6108 -0.1372
C 1.4105 2.4858 0.3722
C 2.3560 2.0386 1.4892
H 2.7066 -0.0251 0.9355
H -0.2621 2.2387 1.6612
N -2.6566 -3.6193 -1.7014
C 0.1360 1.7302 0.7809
H -3.4761 -1.1627 0.1790
F -0.7990 1.0223 -1.2963

Vibrational wavenumbers, cm⁻¹: 22, 39, 58, 73, 88, 111, 121, 126, 153, 177, 180, 214, 228, 262, 268, 299, 306, 317, 349, 401, 424, 433, 451, 533, 540, 574, 579, 609, 627, 680, 692, 711, 775, 785, 811, 833, 840, 871, 910, 917, 944, 949, 973, 980, 1005, 1019, 1031, 1054, 1064, 1080, 1097, 1117, 1146, 1153, 1168, 1199, 1217, 1230, 1244, 1264, 1270, 1310, 1314, 1327, 1329, 1348, 1352, 1388, 1399, 1410, 1424, 1428, 1434, 1484, 1490, 1496, 1508, 1518, 1520, 1586, 1612, 1822, 3046, 3048, 3060, 3060, 3077, 3080, 3100, 3108, 3124, 3131, 3133, 3138, 3166, 3225
Zero-point energy: 685.4 kJ/mol
Entropy at 298.15 K (vibrations below 60 cm^-1 counted as 60): 574.8 J/(mol K)
Rotational constants (GHz): 0.654, 0.236, 0.196